Bonds broken and formed, calculated (isolated molecules, 298.15 K, bond dissociation enthalpies in kJ/mol, machine-learned potential, ±2 kJ/mol)

NCC1COOC1 + BrBr (bromine) → BrC1COOC1 + NCBr; broken C-C in NCC1COOC1 346, Br-Br in BrBr (bromine) 192; formed C-Br in BrC1COOC1 289, C-Br in NCBr 285; ΔH 538 - 574 = -36 kJ/mol